Computed isomers of C6H11BO3 (isolated molecules, 298.15 K, ±0.5 kcal/mol)

isomer	enthalpy above the lowest of these (kcal/mol)
CO/C=C(\B(O)O)C1CC1	32.0
OCC/C=C/C=C/B(O)O	17.1
C=CCCO/C=C\B(O)O	23.4
CC(C)CC(=C=O)B(O)O	0.0
C=CC[C@H](CC=O)B(O)O	11.9
O=C[C@H](CB(O)O)C1CC1	15.2
OB(O)[C@H]1CO[C@@H]2CC[C@@H]21	15.5
COC(=O)BCCC(C)=O	77.4